**Computed heats of reaction (gas phase, 298.15 K, ±3 kJ/mol)**

reaction	type	ΔH (kJ/mol)
Sc1ccoc1 + chlorine, ClCl = Sc1cocc1Cl + hydrogen chloride, Cl	chlorination of the aromatic ring	-114
Sc1ccoc1 + chlorine, ClCl = Sc1ccoc1Cl + hydrogen chloride, Cl	chlorination of the aromatic ring	-115
Sc1ccoc1 + nitric acid, O[N+](=O)[O-] = O=[N+]([O-])c1occc1S + water, O	nitration of the aromatic ring with nitric acid	-117
Sc1ccoc1 + nitric acid, O[N+](=O)[O-] = O=[N+]([O-])c1cc(S)co1 + water, O	nitration of the aromatic ring with nitric acid	-103
Sc1cocc1S + chlorine, ClCl = Sc1coc(Cl)c1S + hydrogen chloride, Cl	chlorination of the aromatic ring	-110
Sc1cocc1S + nitric acid, O[N+](=O)[O-] = O=[N+]([O-])c1occ(S)c1S + water, O	nitration of the aromatic ring with nitric acid	-109
c1cc(C2CC2)co1 + chlorine, ClCl = Clc1cocc1C1CC1 + hydrogen chloride, Cl	chlorination of the aromatic ring	-111
c1cc(C2CC2)co1 + nitric acid, O[N+](=O)[O-] = O=[N+]([O-])c1occc1C1CC1 + water, O	nitration of the aromatic ring with nitric acid	-112
c1cc(C2CC2)co1 + hydrogen, [H][H] = CCCc1ccoc1	opening of the three-membered ring with hydrogen	-151
c1cc(C2CC2)co1 + chlorine, ClCl = Clc1cc(C2CC2)co1 + hydrogen chloride, Cl	chlorination of the aromatic ring	-112
c1cc(C2CC2)co1 + chlorine, ClCl = ClC1CC1c1ccoc1 + hydrogen chloride, Cl	chlorination of a saturated carbon	-117
c1cc(C2CC2)co1 + nitric acid, O[N+](=O)[O-] = O=[N+]([O-])c1cc(C2CC2)co1 + water, O	nitration of the aromatic ring with nitric acid	-109
c1cc(C2CC2)co1 + hydrogen, [H][H] = CC(C)c1ccoc1	opening of the three-membered ring with hydrogen	-155
c1cc(C2CC2)co1 + chlorine, ClCl = ClC1(c2ccoc2)CC1 + hydrogen chloride, Cl	chlorination of a saturated carbon	-119